## Deprotonation enthalpies (computed, isolated molecules, 298.15 K, machine-learned potential, ±2 kJ/mol)

### OCNCC(F)(F)F

{"ion_formed": "[O-]CNCC(F)(F)F", "atom": "O", "deprotonation_enthalpy_kj_per_mol": 1515.6}
{"ion_formed": "OC[N-]CC(F)(F)F", "atom": "N", "deprotonation_enthalpy_kj_per_mol": 1542.6}

### CSCC(O)CS(C)(=O)=O

{"ion_formed": "CSCC([O-])CS(C)(=O)=O", "atom": "O", "deprotonation_enthalpy_kj_per_mol": 1479.7}
{"ion_formed": "[CH2-]S(=O)(=O)CC(O)CSC", "atom": "C", "deprotonation_enthalpy_kj_per_mol": 1497.2}
{"ion_formed": "CSCC(O)[CH-]S(C)(=O)=O", "atom": "C", "deprotonation_enthalpy_kj_per_mol": 1506.4}